Calculated tautomers (gas phase, 298.15 K, ±1.4 to 3 kJ/mol):

tautomer A: tautomer B | ΔH (A to B) (kJ/mol) | ΔG (A to B) (kJ/mol)
OCC1=C(O)OC1: O=C1OCC1CO | -135 | -131
COC(O)=C1CCN(Cc2ccccc2)CC1: COC(=O)C1CCN(Cc2ccccc2)CC1 | -118 | -116
CC(O)=NCNC(O)=NCBr: CC(=O)NCNC(=O)NCBr | -110 | -115
C=C(O)NCNC(O)=NCBr: CC(=O)NCNC(=O)NCBr | -166 | -170
CC(=O)NCN=C(O)NCBr: CC(=O)NCNC(=O)NCBr | -49 | -53
CC(O)=NCN=C(O)NCBr: CC(=O)NCNC(=O)NCBr | -117 | -120
C=C(S)CCC(C)=O: CC(=O)CCC(C)=S | -17 | -19
C=C(O)CCC(C)=S: CC(=O)CCC(C)=S | -57 | -59
CC(=O)CC=C(C)S: CC(=O)CCC(C)=S | -10 | -11